## Geometry (calculated, isolated molecules, Å, at the energy minimum)

### CS[C@@H]1S[C@H](Sc2ccccn2)[C@@H]2CCC[C@@H]2S1, C13H17NS4

35
CS[C@@H]1S[C@H](Sc2ccccn2)[C@@H]2CCC[C@@H]2S1 C13H17NS4
H -0.141 -0.984 -0.940
H 2.201 -0.499 -0.811
H -1.896 3.231 1.516
H -3.381 -5.421 0.296
C 0.230 -0.399 -0.098
H 2.821 3.134 0.222
H -1.587 1.109 -1.844
H -1.087 4.363 0.401
C -1.268 1.728 -1.004
H -2.725 -3.757 -1.425
C -1.992 -4.628 1.751
S -2.613 2.900 -0.770
H -2.794 4.599 0.828
H -2.252 -5.326 2.534
N -1.324 -2.815 -0.257
S -1.103 0.691 0.468
H 4.168 2.015 0.134
C -2.020 3.859 0.638
H 2.875 2.863 -2.156
C -2.623 -4.683 0.511
C -2.257 -3.755 -0.450
H -0.539 -3.557 2.929
C -1.036 -3.654 1.974
C 2.243 1.081 0.648
S 0.535 -1.577 1.236
S 0.239 2.624 -1.442
C -0.735 -2.772 0.931
H 3.549 1.242 -2.025
H 1.505 1.563 1.287
C 1.447 1.279 -1.636
C 1.533 0.298 -0.463
H 1.250 0.768 -2.579
C 3.109 2.132 -0.085
C 2.828 1.935 -1.587
H 2.838 0.415 1.271

Rotational constants (GHz): 0.461, 0.193, 0.155

### CS[C@@H]1SC[C@@H](/C=N/O)[C@H]1S(=O)(=O)CC(F)F, C8H13F2NO3S3

30
CS[C@@H]1SC[C@@H](/C=N/O)[C@H]1S(=O)(=O)CC(F)F C8H13F2NO3S3
H -2.950 0.203 0.351
F -2.013 3.304 2.402
O 3.995 -1.625 -1.864
C -3.124 -0.133 -0.668
H -4.093 0.235 -1.000
N 2.777 -1.990 -1.288
H -0.727 -0.309 0.781
H -0.304 2.424 2.936
H -0.300 -2.905 0.701
C 0.364 -2.585 -0.099
H -3.113 -1.219 -0.718
F -1.696 1.145 2.317
S -0.619 -2.168 -1.575
H 4.158 -2.342 -2.480
O 1.411 1.909 -0.810
C -0.427 -0.364 -1.368
H -0.129 3.503 0.645
H 2.987 -0.220 -0.271
H 1.354 -1.340 1.372
C -1.076 2.353 2.175
S 0.802 1.421 0.392
O 1.578 1.298 1.596
S -1.919 0.544 -1.822
H 0.325 0.003 -2.066
C -0.558 2.508 0.768
H -1.343 2.356 0.027
C 0.084 -0.192 0.061
C 1.112 -1.317 0.308
C 2.392 -1.111 -0.452
H 1.053 -3.386 -0.352

Rotational constants (GHz): 0.496, 0.275, 0.217

### CS[C@@H]1SC[C@@H](/C=N\O)[C@@H]1S(=O)(=O)CC(F)F, C8H13F2NO3S3

30
CS[C@@H]1SC[C@@H](/C=N\O)[C@@H]1S(=O)(=O)CC(F)F C8H13F2NO3S3
C 0.083 -2.107 -2.788
H -3.050 3.354 2.451
C -1.949 2.072 0.016
H 1.863 -0.540 -0.513
C -0.385 -2.334 -1.374
O -2.346 2.842 2.047
S 1.036 -1.186 1.646
H 0.085 0.790 -1.369
H -1.108 -3.150 -1.353
H 0.305 2.823 1.823
C -0.725 1.392 0.556
H -0.983 0.896 1.493
H 2.849 -2.005 2.901
N -2.752 2.784 0.706
H 3.337 -1.771 1.212
S -1.305 -0.959 -0.711
F 1.029 -1.125 -2.812
O -2.157 -0.488 -1.768
H -0.713 -1.825 -3.472
H -2.210 1.988 -1.030
F 0.675 -3.239 -3.240
C 2.783 -1.339 2.044
C 0.399 2.408 0.825
H 3.195 -0.367 2.308
H 0.372 3.217 0.099
S 1.990 1.536 0.638
C 1.223 -0.062 0.227
C -0.114 0.351 -0.389
H 0.441 -2.569 -0.705
O -1.867 -1.386 0.532

Rotational constants (GHz): 0.440, 0.289, 0.223

### CS[C@@H]1SCC[C@@H]1OC(F)(F)F, C6H9F3OS2

21
CS[C@@H]1SCC[C@@H]1OC(F)(F)F C6H9F3OS2
H 0.096 -3.405 -0.006
F -2.964 0.240 0.933
S 1.852 -1.852 0.553
H 1.985 3.216 -0.472
C -0.402 -0.585 0.102
C 0.642 -2.651 -0.569
H 1.038 0.173 1.553
S 1.933 0.866 -0.559
H 0.300 2.662 -0.447
C -0.283 -1.547 -1.059
O -1.151 0.569 -0.315
H 0.158 -1.013 -1.900
C -1.975 1.079 0.605
H -0.917 -1.065 0.937
H 1.178 -3.134 -1.381
C 1.023 -0.240 0.545
H -1.256 -1.932 -1.355
F -1.345 1.385 1.750
H 1.302 2.569 1.025
F -2.512 2.183 0.119
C 1.297 2.482 -0.060

Rotational constants (GHz): 1.052, 0.537, 0.418